## Enthalpies of isomers (computed, isolated molecules, 298.15 K)

### C7H9BrO2 (±0.8 kJ/mol)

{"isomer": "CC(=O)C/C=C\\[C@@H](Br)C=O", "delta_h_relative_to_the_lowest_isomer_listed_kj_per_mol": 3.2}
{"isomer": "CC(=O)C/C=C/[C@@H](Br)C=O", "delta_h_relative_to_the_lowest_isomer_listed_kj_per_mol": 0.0}

### C15H23F3N4OS (±1.4 kJ/mol)

{"isomer": "CNc1cc(OC(F)(F)F)nc2c1[C@@H](CN)[C@](C(C)C)(N(C)C)S2", "delta_h_relative_to_the_lowest_isomer_listed_kj_per_mol": 33.6}
{"isomer": "CNc1cc(OC(F)(F)F)nc2c1[C@@H](CN)[C@@](C(C)C)(N(C)C)S2", "delta_h_relative_to_the_lowest_isomer_listed_kj_per_mol": 0.0}

### C3H7O5P (±1.7 kJ/mol)

{"isomer": "CO/C=C\\OP(=O)(O)O", "delta_h_relative_to_the_lowest_isomer_listed_kj_per_mol": 171.0}
{"isomer": "O=P(O)(O)O/C=C\\CO", "delta_h_relative_to_the_lowest_isomer_listed_kj_per_mol": 129.6}
{"isomer": "CCC(=O)OP(=O)(O)O", "delta_h_relative_to_the_lowest_isomer_listed_kj_per_mol": 0.0}

### C18H19NO3S (±1.4 kJ/mol)

{"isomer": "NS(=O)(=O)[C@@H]1CCCc2cc(O/C=C/c3ccccc3)ccc21", "delta_h_relative_to_the_lowest_isomer_listed_kj_per_mol": 1.5}
{"isomer": "NS(=O)(=O)[C@@H]1CCCc2cc(O/C=C\\c3ccccc3)ccc21", "delta_h_relative_to_the_lowest_isomer_listed_kj_per_mol": 0.0}

### C14H20N2O2 (±1.2 kJ/mol)

{"isomer": "C#C[C@@]1(C(=O)[C@]23CNCC[C@@H]2NC3)CCCOC1", "delta_h_relative_to_the_lowest_isomer_listed_kj_per_mol": 73.1}
{"isomer": "C#C[C@@]1(C(=O)[C@@]23CNCC[C@H]2NC3)CCCOC1", "delta_h_relative_to_the_lowest_isomer_listed_kj_per_mol": 59.6}
{"isomer": "C#C[C@@]1(C(=O)[C@]23CNCC[C@H]2NC3)CCCOC1", "delta_h_relative_to_the_lowest_isomer_listed_kj_per_mol": 9.1}
{"isomer": "C#C[C@@]1(C(=O)[C@@]23CNCC[C@@H]2NC3)CCCOC1", "delta_h_relative_to_the_lowest_isomer_listed_kj_per_mol": 0.0}

### C7H13B (±1.5 kJ/mol)

{"isomer": "B(CC1CC1)C1CC1", "delta_h_relative_to_the_lowest_isomer_listed_kj_per_mol": 42.0}
{"isomer": "C#CBCC(C)(C)C", "delta_h_relative_to_the_lowest_isomer_listed_kj_per_mol": 0.0}